Calculated reaction energies (gas phase, 298.15 K, ±0.6 kcal/mol)

reaction	type	heat of reaction (kcal/mol)	Gibbs energy of reaction (kcal/mol)
CC#CCC(=O)NC + ClCl (chlorine) → CC#CCC(=O)NCCl + Cl (hydrogen chloride)	chlorination of a saturated carbon	-29.6	-28.4
CC#CCC(=O)NC + [H][H] (hydrogen) → CC=CCC(=O)NC	hydrogenation of the C#C bond to C=C	-37.0	-27.5
CC#CCC(=O)NC + ClCl (chlorine) → CC#CC(Cl)C(=O)NC + Cl (hydrogen chloride)	chlorination of a saturated carbon	-23.5	-22.9
CC#CCC(=O)NC + O (water) → CC#CCC(=O)O + CN (methylamine)	hydrolysis of the C(=O)-N bond	9.6	9.0
c1noc2c1CCCC2 + ClCl (chlorine) → Clc1noc2c1CCCC2 + Cl (hydrogen chloride)	chlorination of the aromatic ring	-27.6	-27.2
c1noc2c1CCCC2 + ClCl (chlorine) → ClC1CCc2cnoc2C1 + Cl (hydrogen chloride)	chlorination of a saturated carbon	-30.6	-29.9
c1noc2c1CCCC2 + ClCl (chlorine) → ClC1CCc2oncc2C1 + Cl (hydrogen chloride)	chlorination of a saturated carbon	-30.8	-30.2
c1noc2c1CCCC2 + O[N+](=O)[O-] (nitric acid) → O=[N+]([O-])c1noc2c1CCCC2 + O (water)	nitration of the aromatic ring with nitric acid	-23.5	-22.2
C=CCCC(=O)C(=O)O + Cl (hydrogen chloride) → O=C(O)C(=O)CCCCCl	addition of hydrogen chloride to the C=C bond	-14.2	-3.0
C=CCCC(=O)C(=O)O + C#N (hydrogen cyanide) → C=CCCC(O)(C#N)C(=O)O	addition of hydrogen cyanide to the carbonyl group	-11.5	-0.6
C=CCCC(=O)C(=O)O + O (water) → O=C(O)C(=O)CCCCO	addition of water to the C=C bond	-8.6	3.6
C=CCCC(=O)C(=O)O + ClCl (chlorine) → C=CC(Cl)CC(=O)C(=O)O + Cl (hydrogen chloride)	chlorination of a saturated carbon	-28.7	-27.9
CNC1(N)CCCC1 + ClCl (chlorine) → CNC1(N)CCCC1Cl + Cl (hydrogen chloride)	chlorination of a saturated carbon	-32.9	-32.0
CNC1(N)CCCC1 + ClCl (chlorine) → CNC1(N)CCC(Cl)C1 + Cl (hydrogen chloride)	chlorination of a saturated carbon	-31.7	-31.1
CC1CC(C(C)C)CO1 + ClCl (chlorine) → CC1CC(C(C)C)C(Cl)O1 + Cl (hydrogen chloride)	chlorination of a saturated carbon	-35.9	-34.7
CC1CC(C(C)C)CO1 + C (methane) → CC (ethane) + CCC1COC(C)C1	exchange of groups with methane	4.5	3.2
CC1CC(C(C)C)CO1 + C (methane) → CC1COC(C)C1 + CCC (propane)	exchange of groups with methane	4.4	2.4
CC1CC(C(C)C)CO1 + ClCl (chlorine) → CC(C)C1COC(C)(Cl)C1 + Cl (hydrogen chloride)	chlorination of a saturated carbon	-37.1	-35.9
SC1CCOCC1 + ClCl (chlorine) → SC1(Cl)CCOCC1 + Cl (hydrogen chloride)	chlorination of a saturated carbon	-29.9	-28.9
SC1CCOCC1 + ClCl (chlorine) → SC1CCOCC1Cl + Cl (hydrogen chloride)	chlorination of a saturated carbon	-30.9	-30.3
C=CCC(=O)NCBr + C=CC=C (1,3-butadiene) → O=C(CC1CC=CCC1)NCBr	Diels-Alder reaction with 1,3-butadiene	-42.5	-27.5
C=CCC(=O)NCBr + ClCl (chlorine) → C=CC(Cl)C(=O)NCBr + Cl (hydrogen chloride)	chlorination of a saturated carbon	-28.9	-28.5
C=CCC(=O)NCBr + O (water) → O=C(CCCO)NCBr	addition of water to the C=C bond	-12.5	-0.7
C=CCC(=O)NCBr + Cl (hydrogen chloride) → C=CCC(=O)NCCl + Br (hydrogen bromide)	exchange of bromine for chlorine	0.0	-0.4
CC(S)CCl + O (water) → CC(S)CO + Cl (hydrogen chloride)	exchange of chlorine for hydroxyl	4.5	5.4
CC(S)CCl → C=C(C)S + Cl (hydrogen chloride)	loss of hydrogen chloride	12.9	2.3
CC(S)CCl + ClCl (chlorine) → CC(S)C(Cl)Cl + Cl (hydrogen chloride)	chlorination of a saturated carbon	-26.9	-26.0
CC(S)CCl + C (methane) → CCCl (chloroethane) + CCS	exchange of groups with methane	4.6	2.4